Enthalpies of isomers (calculated, isolated molecules, 298.15 K, from a machine-learned potential, ±0.014 eV):

C14H18F3NO4S

{"isomer": "O=C(O)[C@H]1CCC[C@H](CNCOc2ccc(OC(F)(F)F)s2)C1", "delta_h_relative_to_the_lowest_isomer_listed_ev": 0.000}
{"isomer": "O=C(O)[C@H]1CCC[C@@H](CNCOc2ccc(OC(F)(F)F)s2)C1", "delta_h_relative_to_the_lowest_isomer_listed_ev": 0.064}

C15H15N5OS2

{"isomer": "C/C(=N\\c1nc2ccc(C(=O)C(C)C)c(C)c2s1)c1nnns1", "delta_h_relative_to_the_lowest_isomer_listed_ev": 0.000}
{"isomer": "C/C(=N/c1nc2ccc(C(=O)C(C)C)c(C)c2s1)c1nnns1", "delta_h_relative_to_the_lowest_isomer_listed_ev": 0.084}

C14H22N2O4S

{"isomer": "C#C[C@H]1CC[C@H](C(=O)OC)CCC[C@@]1(SC)N(O)C(N)=O", "delta_h_relative_to_the_lowest_isomer_listed_ev": 0.000}
{"isomer": "C#C[C@H]1CC[C@@H](C(=O)OC)CCC[C@]1(SC)N(O)C(N)=O", "delta_h_relative_to_the_lowest_isomer_listed_ev": 0.012}
{"isomer": "C#C[C@H]1CC[C@@H](C(=O)OC)CCC[C@@]1(SC)N(O)C(N)=O", "delta_h_relative_to_the_lowest_isomer_listed_ev": 0.031}
{"isomer": "C#C[C@H]1CC[C@H](C(=O)OC)CCC[C@]1(SC)N(O)C(N)=O", "delta_h_relative_to_the_lowest_isomer_listed_ev": 0.068}

C6H12F3O2P

{"isomer": "CP(C)(=O)C[C@H](O)CC(F)(F)F", "delta_h_relative_to_the_lowest_isomer_listed_ev": 0.000}
{"isomer": "CP(C)[C@H](O)[C@@H](O)CC(F)(F)F", "delta_h_relative_to_the_lowest_isomer_listed_ev": 1.767}
{"isomer": "CP(C)C[C@H](CO)OC(F)(F)F", "delta_h_relative_to_the_lowest_isomer_listed_ev": 1.861}
{"isomer": "CO[C@](O)(CP(C)C)C(F)(F)F", "delta_h_relative_to_the_lowest_isomer_listed_ev": 1.990}
{"isomer": "CP(C)COCOCC(F)(F)F", "delta_h_relative_to_the_lowest_isomer_listed_ev": 2.606}